**Geometry and vibrations (computed, isolated molecules, Å, at the energy minimum)**

CNC[C@]12CCO[C@](N)(NO)[C@]1(C(F)(F)F)OC[C@H]2NO, C10H19F3N4O4:

40
C10H19F3N4O4
C -1.3300 -0.7814 3.4714
N -1.0998 -1.1487 2.0807
C -0.6166 -0.0094 1.3087
C -0.2183 -0.4715 -0.1206
C 0.8769 -1.5203 0.0092
C 2.0569 -0.8317 0.7073
O 2.4325 0.4656 0.2129
C 1.5167 1.4263 -0.3064
N 2.2346 2.2962 -1.1872
N 0.9278 2.2341 0.7641
O 1.9227 3.1357 1.2623
C 0.3583 0.6668 -1.0094
C 0.9189 0.1829 -2.4036
F 0.8445 1.1696 -3.2893
F 2.1993 -0.2174 -2.3572
F 0.2377 -0.8408 -2.9181
O -0.7615 1.4692 -1.2849
C -1.8396 0.5617 -1.5955
C -1.6001 -0.7318 -0.7863
N -1.7064 -1.9483 -1.5797
O -3.1239 -2.1685 -1.7408
H -0.3759 -0.5542 3.9457
H -1.7759 -1.6218 3.9990
H -1.9820 0.0927 3.5911
H -1.9680 -1.4953 1.6939
H 0.2220 0.4042 1.8496
H -1.3532 0.8015 1.2359
H 0.5596 -2.3439 0.6468
H 1.1724 -1.9209 -0.9575
H 1.8492 -0.7625 1.7759
H 2.9579 -1.4285 0.5826
H 2.7643 2.9374 -0.6117
H 2.8864 1.7752 -1.7547
H 0.2505 2.8468 0.3208
H 2.1568 2.7449 2.1063
H -1.8492 0.3410 -2.6635
H -2.7592 1.0693 -1.3223
H -2.3658 -0.7829 -0.0102
H -1.4183 -2.7170 -0.9808
H -3.2022 -2.3242 -2.6845

Vibrational wavenumbers, cm⁻¹: 48, 65, 70, 75, 96, 108, 124, 135, 162, 168, 179, 200, 243, 255, 264, 270, 285, 301, 307, 318, 328, 344, 354, 372, 379, 391, 407, 414, 472, 487, 516, 524, 545, 569, 590, 651, 690, 703, 726, 750, 812, 841, 849, 876, 898, 905, 923, 930, 959, 983, 1001, 1004, 1008, 1018, 1028, 1061, 1100, 1112, 1120, 1137, 1148, 1151, 1166, 1176, 1184, 1185, 1201, 1227, 1248, 1251, 1260, 1273, 1285, 1314, 1317, 1346, 1351, 1361, 1365, 1372, 1376, 1392, 1409, 1426, 1461, 1479, 1494, 1501, 1504, 1510, 1512, 1525, 1527, 1546, 1675, 2979, 2980, 3039, 3049, 3064, 3076, 3081, 3106, 3125, 3137, 3143, 3193, 3462, 3504, 3518, 3531, 3617, 3835, 3841
Zero-point energy: 856.8 kJ/mol
Entropy at 298.15 K (vibrations below 60 cm^-1 counted as 60): 609.0 J/(mol K)
Rotational constants (GHz): 0.388, 0.340, 0.238

CNC[C@]12CCO[C@](N)(NO)[C@@]1(C(F)(F)F)OC[C@@H]2NO, C10H19F3N4O4:

40
C10H19F3N4O4
C 2.5626 -2.7238 -0.4952
N 1.5366 -2.0941 0.3220
C 1.1673 -0.7982 -0.2249
C -0.0269 -0.1685 0.5039
C -1.1453 -1.1995 0.7146
C -1.8958 -1.4894 -0.5540
O -2.5912 -0.3178 -0.9707
C -1.8319 0.8172 -1.2779
N -2.8135 1.8694 -1.3046
N -1.3282 0.8419 -2.6442
O -0.5270 -0.3079 -2.9296
C -0.6773 1.0732 -0.2039
C 0.3490 2.0795 -0.7860
F -0.2369 3.1796 -1.2558
F 1.1251 1.5921 -1.7575
F 1.1910 2.5013 0.1808
O -1.3265 1.7531 0.8556
C -0.6404 1.5613 2.0928
C 0.3000 0.3602 1.9384
N 1.6507 0.7696 2.3118
O 2.4579 -0.4018 2.5296
H 2.1479 -2.9663 -1.4737
H 2.8818 -3.6521 -0.0262
H 3.4470 -2.0914 -0.6502
H 1.9103 -1.9488 1.2513
H 2.0166 -0.1004 -0.2214
H 0.8953 -0.9514 -1.2670
H -0.6914 -2.1080 1.1046
H -1.8590 -0.8171 1.4483
H -1.2403 -1.8547 -1.3429
H -2.6775 -2.2258 -0.3831
H -2.3680 2.7705 -1.3931
H -3.3174 1.8510 -0.4299
H -2.1608 0.7259 -3.2123
H 0.2789 0.0879 -3.2702
H -0.0674 2.4529 2.3439
H -1.4010 1.4020 2.8538
H 0.0461 -0.4231 2.6502
H 2.1072 1.2343 1.5379
H 2.7524 -0.2829 3.4348

Vibrational wavenumbers, cm⁻¹: 55, 73, 86, 101, 115, 121, 156, 169, 182, 198, 209, 219, 229, 250, 255, 259, 268, 289, 306, 316, 324, 328, 347, 349, 382, 398, 415, 434, 457, 463, 501, 529, 547, 570, 594, 632, 654, 700, 724, 747, 805, 828, 870, 884, 908, 926, 934, 952, 956, 1000, 1014, 1022, 1030, 1039, 1059, 1072, 1085, 1099, 1128, 1134, 1150, 1156, 1164, 1175, 1196, 1199, 1217, 1231, 1233, 1252, 1268, 1280, 1292, 1310, 1325, 1337, 1345, 1350, 1380, 1388, 1395, 1407, 1413, 1426, 1459, 1467, 1488, 1501, 1505, 1512, 1521, 1532, 1532, 1539, 1650, 2966, 2967, 3041, 3066, 3070, 3078, 3090, 3119, 3120, 3121, 3122, 3129, 3506, 3531, 3548, 3549, 3638, 3820, 3834
Zero-point energy: 859.0 kJ/mol
Entropy at 298.15 K (vibrations below 60 cm^-1 counted as 60): 596.0 J/(mol K)
Rotational constants (GHz): 0.432, 0.314, 0.273

CCOCCOC(=O)[C@]1(C)N[C@H](C(N)=O)S[C@@H](Cl)[C@@H]1C(C)C, C14H25ClN2O4S:

47
C14H25ClN2O4S
C -3.1478 -1.2068 -3.9518
C -3.5370 -0.2515 -2.8514
O -3.0202 -0.7486 -1.6330
C -3.2948 0.1012 -0.5485
C -2.5714 -0.4212 0.6588
O -1.1672 -0.2308 0.4247
C -0.3629 -0.7887 1.3343
O -0.7612 -1.4304 2.2728
C 1.1386 -0.6418 1.0252
C 1.5544 -1.9901 0.4365
N 1.8588 -0.5144 2.2971
C 1.8830 0.8027 2.8681
C 1.9187 0.7104 4.3921
N 2.1962 1.8807 5.0205
O 1.7386 -0.3391 4.9703
S 0.4495 1.8508 2.3914
C 0.8671 1.8675 0.6419
Cl 1.9272 3.2822 0.2537
C 1.5548 0.5745 0.1541
C 1.5380 0.5273 -1.3958
C 0.2155 0.2005 -2.0808
C 2.6611 -0.3268 -1.9882
H -3.5554 -2.1964 -3.7558
H -2.0641 -1.2854 -4.0148
H -3.5288 -0.8566 -4.9099
H -4.6272 -0.1566 -2.7812
H -3.1287 0.7485 -3.0419
H -2.9668 1.1249 -0.7691
H -4.3709 0.1305 -0.3378
H -2.8576 0.1233 1.5586
H -2.7724 -1.4796 0.8084
H 1.3534 -2.7632 1.1769
H 2.6194 -1.9838 0.2223
H 0.9962 -2.2243 -0.4682
H 1.4508 -1.1456 2.9839
H 2.7595 1.3610 2.5317
H 2.1019 1.8986 6.0198
H 2.1314 2.7469 4.5173
H -0.0613 2.0487 0.1089
H 2.6124 0.6923 0.4078
H 1.7842 1.5562 -1.6709
H -0.5853 0.8744 -1.7837
H -0.1258 -0.8116 -1.8732
H 0.3507 0.2975 -3.1595
H 3.6032 -0.1731 -1.4611
H 2.8125 -0.0451 -3.0303
H 2.4297 -1.3890 -1.9704

Vibrational wavenumbers, cm⁻¹: 12, 33, 48, 54, 56, 65, 71, 85, 99, 108, 138, 147, 165, 193, 204, 216, 228, 231, 251, 254, 260, 284, 290, 295, 300, 321, 335, 347, 357, 361, 394, 419, 433, 437, 454, 504, 513, 531, 566, 577, 610, 660, 677, 731, 762, 778, 804, 814, 824, 854, 860, 884, 902, 926, 935, 947, 968, 980, 1006, 1013, 1051, 1076, 1084, 1107, 1115, 1134, 1142, 1150, 1170, 1172, 1186, 1191, 1194, 1207, 1223, 1234, 1244, 1266, 1268, 1284, 1300, 1308, 1319, 1346, 1348, 1386, 1391, 1394, 1405, 1408, 1411, 1419, 1425, 1434, 1464, 1485, 1489, 1493, 1497, 1501, 1506, 1508, 1510, 1512, 1521, 1528, 1535, 1632, 1778, 1788, 2977, 2985, 3013, 3019, 3030, 3036, 3038, 3041, 3042, 3050, 3051, 3070, 3106, 3112, 3129, 3131, 3131, 3131, 3133, 3135, 3138, 3153, 3466, 3592, 3725
Zero-point energy: 1038.0 kJ/mol
Entropy at 298.15 K (vibrations below 60 cm^-1 counted as 60): 699.1 J/(mol K)
Rotational constants (GHz): 0.359, 0.160, 0.143